Relaxed molecules, calculated positions (bohr). Atoms in the order of the SMILES, hydrogens last

{"atoms": ["O", "C", "Si", "C", "Cl", "H", "H", "H", "H", "H", "H", "H"],
 "positions": [[0.994, 2.107, -2.133], [-0.174, 0.938, -0.014], [-2.364, -1.564, -1.338], [1.761, -0.183, 1.76], [3.807, 2.254, 2.956], [2.18, 3.331, -1.495], [-1.305, 2.316, 1.044], [-3.717, -2.768, 0.785], [-4.184, -0.363, -3.063], [-0.861, -3.483, -2.687], [2.98, -1.524, 0.794], [0.882, -1.065, 3.391]]}

SMILES: O[C@@H]([SiH3])CCl

---

{"atoms": ["C", "S", "O", "O", "C", "C", "C", "C", "C", "O", "H", "H", "H", "H", "H", "H", "H", "H"],
 "positions": [[2.24, 3.344, 4.846], [2.296, 0.108, 4.041], [4.613, -0.392, 2.734], [1.619, -1.306, 6.248], [-0.201, -0.177, 1.876], [0.267, -0.741, -0.545], [-1.715, -1.11, -2.396], [-1.266, -1.658, -4.832], [-3.366, -1.988, -6.613], [-3.084, -2.477, -8.83], [3.697, 3.594, 6.275], [2.664, 4.46, 3.177], [0.399, 3.813, 5.625], [-2.08, 0.024, 2.655], [2.214, -0.944, -1.144], [-3.656, -0.918, -1.757], [0.632, -1.875, -5.566], [-5.272, -1.757, -5.794]]}

SMILES: CS(=O)(=O)/C=C/C=C/C=O

---

{"atoms": ["N", "C", "C", "C", "C", "C", "C", "C", "C", "C", "C", "N", "C", "C", "C", "C", "H", "H", "H", "H", "H", "H", "H", "H", "H", "H", "H", "H", "H", "H"],
 "positions": [[6.094, -6.878, 0.805], [3.665, -5.865, 0.583], [2.285, -5.195, 2.728], [-0.082, -4.085, 2.494], [-1.146, -3.612, 0.133], [-3.656, -2.308, -0.104], [-3.498, 0.525, -0.287], [-1.356, 1.863, -0.251], [-1.176, 4.626, -0.386], [1.127, 5.797, 0.137], [1.308, 8.415, 0.043], [-0.618, 9.935, -0.537], [-2.82, 8.805, -1.054], [-3.191, 6.212, -1.011], [0.246, -4.282, -1.999], [2.616, -5.391, -1.791], [6.404, -7.798, 2.441], [6.638, -7.926, -0.684], [3.074, -5.536, 4.584], [-1.117, -3.574, 4.183], [-4.661, -3.015, -1.766], [-4.848, -2.788, 1.516], [-5.298, 1.498, -0.431], [0.425, 0.87, -0.061], [2.764, 4.676, 0.622], [3.089, 9.335, 0.452], [-4.369, 10.052, -1.535], [-5.029, 5.457, -1.481], [-0.527, -3.926, -3.859], [3.662, -5.889, -3.475]]}

SMILES: Nc1ccc(C/C=C/c2ccncc2)cc1

---

{"atoms": ["C", "O", "C", "C", "C", "C", "C", "C", "C", "F", "F", "H", "H", "H", "H", "H", "H", "H", "H", "H", "H"],
 "positions": [[-0.93, 8.32, 0.944], [0.234, 7.659, -1.376], [0.572, 5.176, -1.791], [-0.071, 3.24, -0.273], [0.433, 0.662, -1.008], [-0.14, -1.374, 0.41], [0.395, -3.933, -0.381], [-0.127, -5.994, 0.994], [0.474, -8.566, 0.073], [-1.656, -10.01, -0.045], [2.056, -9.77, 1.714], [-1.052, 10.364, 0.96], [-2.82, 7.504, 1.069], [0.204, 7.671, 2.538], [1.479, 4.854, -3.596], [-0.975, 3.561, 1.531], [1.34, 0.37, -2.826], [-1.044, -1.117, 2.231], [1.285, -4.166, -2.215], [-1.012, -5.872, 2.836], [1.356, -8.578, -1.786]]}

SMILES: CO/C=C/C=C/C=C/C(F)F